# Conformers of CC(=O)Nc1cccc(/C=C/C2CC2)c1 (calculated, isolated molecules, atoms numbered as in the SMILES, hydrogens last, machine-learned potential, ±0.1 kcal/mol)

conformer: shape | relative energy (kcal/mol)
- 1: C1-C2-N4-C5 -179°; C2-N4-C5-C6 176°; C8-C9-C10-C11 -168°; C10-C11-C12-C13 89° | 0.00
- 2: C1-C2-N4-C5 -179°; C2-N4-C5-C6 178°; C8-C9-C10-C11 14°; C10-C11-C12-C13 90° | 0.27
- 3: C1-C2-N4-C5 -177°; C2-N4-C5-C6 -1°; C8-C9-C10-C11 -163°; C10-C11-C12-C13 19° | 0.37
- 4: C1-C2-N4-C5 -178°; C2-N4-C5-C6 177°; C8-C9-C10-C11 16°; C10-C11-C12-C13 -17° | 0.42